# Bonds broken and formed, computed (isolated molecules, 298.15 K, bond dissociation enthalpies in kcal/mol, machine-learned potential, ±0.5 kcal/mol)

O=C(O)CNCBr + Br -> O=C(O)CNBr + CBr: ΔH 25.3 kcal/mol
  broken: N-C in O=C(O)CNCBr 87.8, Br-H in Br 87.2
  formed: N-Br in O=C(O)CNBr 49.1, C-H in CBr 100.6